# Deprotonation enthalpies (calculated, isolated molecules, 298.15 K, ±0.6 kcal/mol)

## C=CC(SC=COC)c1ccc(N)cc1

ion formed	atom	deprotonation enthalpy (kcal/mol)
C=CC(SC=COC)c1ccc([NH-])cc1	N	358.9

## C=CC(SC=COc1ccccc1)S(C)=O

ion formed	atom	deprotonation enthalpy (kcal/mol)
C=C[C-](SC=COc1ccccc1)S(C)=O	C	344.3
C=CC(SC=COc1ccccc1)S([CH2-])=O	C	364.6